Computed deprotonation enthalpies (isolated molecules, 298.15 K, machine-learned potential, ±0.02 eV)

NC(=O)c1nc(O)cs1

ion formed: atom; deprotonation enthalpy (eV)
- NC(=O)c1nc([O-])cs1: O; 14.694
- [NH-]C(=O)c1nc(O)cs1: N; 15.260

CC(=O)NCN=CCS

- CC(=O)NCN=CC[S-]: S; 14.778
- CC(=O)[N-]CN=CCS: N; 15.303
- [CH2-]C(=O)NCN=CCS: C; 15.892

NC(=O)CCCON=O

- [NH-]C(=O)CCCON=O: N; 15.363
- NC(=O)[CH-]CCON=O: C; 15.848

CS(=O)(=O)C1CC1=O

- CS(=O)(=O)C1[CH-]C1=O: C; 14.764
- CS(=O)(=O)[C-]1CC1=O: C; 14.891
- [CH2-]S(=O)(=O)C1CC1=O: C; 15.550